Enthalpies of isomers (calculated, isolated molecules, 298.15 K):

**C4H4O3 (±0.3 kcal/mol)**

isomer              enthalpy above the lowest of these (kcal/mol)
C#CCOC(=O)O         22.4
O=C(O)[C@@H]1CC1=O  17.4
CC(=O)OC=C=O        15.7
O=C=CCC(=O)O        0.0

**C6H7F3O3 (±0.2 kcal/mol)**

isomer                  enthalpy above the lowest of these (kcal/mol)
CO/C=C\C(=O)COC(F)(F)F  4.0
CO/C=C/C(=O)COC(F)(F)F  0.0

**C6H11NOS (±0.19 kcal/mol)**

isomer                    enthalpy above the lowest of these (kcal/mol)
CC[C@@H]1S[C@@H]1NC(C)=O  0.5
CC[C@@H]1S[C@H]1NC(C)=O   0.0

**C15H18FN5O3 (±0.3 kcal/mol)**

isomer                                                        enthalpy above the lowest of these (kcal/mol)
CC(=O)[C@@H]1[C@@H](NC(=O)Nc2ccc3occc3c2)N[C@H](F)[C@@H]1NN   1.6
CC(=O)[C@@H]1[C@H](NC(=O)Nc2ccc3occc3c2)N[C@@H](F)[C@@H]1NN   0.5
CC(=O)[C@@H]1[C@@H](NC(=O)Nc2ccc3occc3c2)N[C@@H](F)[C@H]1NN   0.5
CC(=O)[C@@H]1[C@@H](NC(=O)Nc2ccc3occc3c2)N[C@@H](F)[C@@H]1NN  0.0

**C8H10O2 (±0.2 kcal/mol)**

isomer             enthalpy above the lowest of these (kcal/mol)
CC#C/C=C/CCC(=O)O  0.7
CC#C/C=C\CCC(=O)O  0.0

**C5H2F3N5O2 (±0.7 kcal/mol)**

isomer                         enthalpy above the lowest of these (kcal/mol)
N#C/C(=N\O)n1cc(OC(F)(F)F)nn1  33.8
N#Cc1nnn(C(=O)COC(F)(F)F)n1    0.0

**C6H8N2O2 (±0.2 kcal/mol)**

isomer                         enthalpy above the lowest of these (kcal/mol)
C=C[C@@H]1C(=O)N[C@@H]1C(N)=O  0.8
C=C[C@@H]1C(=O)N[C@H]1C(N)=O   0.0

**C5H11N3OS (±0.5 kcal/mol)**

isomer                     enthalpy above the lowest of these (kcal/mol)
CN(C)NC(=S)N[C@@H]1CO1     83.1
C[S@@](=O)C[C@](N)(C#N)CN  56.6
NC(=O)N1CCN(S)CC1          31.5
CC(=O)CNC(=S)NCN           28.0
CC(C)NC(=S)NC(N)=O         0.0